Bond strengths of CC(C)CC=CC(=O)CS(C)(=O)=O (computed, gas phase, 298.15 K, ±2 kJ/mol)

| bond | radicals formed | bond dissociation enthalpy (kJ/mol) |
| --- | --- | --- |
| C-H | CC(C)CC=[C]C(=O)CS(C)(=O)=O + [H] (hydrogen atom) | 459 |
| C-H | CC(C)C[C]=CC(=O)CS(C)(=O)=O + [H] (hydrogen atom) | 448 |
| C-H | [CH2]S(=O)(=O)CC(=O)C=CCC(C)C + [H] (hydrogen atom) | 440 |
| C-C | [CH2]C(C)C + [CH]=CC(=O)CS(C)(=O)=O | 434 |
| C-H | [CH2]C(C)CC=CC(=O)CS(C)(=O)=O + [H] (hydrogen atom) | 428 |
| C-C | [CH]=CCC(C)C + CS(=O)(=O)C[C]=O | 424 |
| C-H | CC(C)CC=CC(=O)[CH]S(C)(=O)=O + [H] (hydrogen atom) | 418 |
| C-H | C[C](C)CC=CC(=O)CS(C)(=O)=O + [H] (hydrogen atom) | 405 |
| C-C | [CH3] (methyl radical) + C[CH]CC=CC(=O)CS(C)(=O)=O | 373 |
| C-C | CC(C)CC=C[C]=O + [CH2]S(C)(=O)=O | 360 |
| C-H | CC(C)[CH]C=CC(=O)CS(C)(=O)=O + [H] (hydrogen atom) | 347 |
| C-S | CC(C)CC=CC(=O)C[S](=O)=O + [CH3] (methyl radical) | 311 |
| C-C | C[CH]C (isopropyl radical) + [CH2]C=CC(=O)CS(C)(=O)=O | 300 |
| C-S | [CH2]C(=O)C=CCC(C)C + C[S](=O)=O | 279 |